Computed bond strengths (gas phase, 298.15 K, machine-learned potential, ±0.5 kcal/mol)

CN(C)CC(=O)C=CCC#N:

{"bond": "C-N", "radicals_formed": "C[N]C + [CH2]C(=O)C=CCC#N", "bond_dissociation_enthalpy_kcal_per_mol": 72.5}
{"bond": "C-C", "radicals_formed": "[CH2]N(C)C + N#CCC=C[C]=O", "bond_dissociation_enthalpy_kcal_per_mol": 75.7}
{"bond": "C-H", "radicals_formed": "CN(C)[CH]C(=O)C=CCC#N + [H]", "bond_dissociation_enthalpy_kcal_per_mol": 76.3}
{"bond": "C-N", "radicals_formed": "[CH3] + C[N]CC(=O)C=CCC#N", "bond_dissociation_enthalpy_kcal_per_mol": 79.3}
{"bond": "C-H", "radicals_formed": "CN(C)CC(=O)C=C[CH]C#N + [H]", "bond_dissociation_enthalpy_kcal_per_mol": 79.5}
{"bond": "C-H", "radicals_formed": "[CH2]N(C)CC(=O)C=CCC#N + [H]", "bond_dissociation_enthalpy_kcal_per_mol": 93.4}
{"bond": "C-C", "radicals_formed": "[CH]=CC(=O)CN(C)C + [CH2]C#N", "bond_dissociation_enthalpy_kcal_per_mol": 94.1}
{"bond": "C-C", "radicals_formed": "CN(C)C[C]=O + [CH]=CCC#N", "bond_dissociation_enthalpy_kcal_per_mol": 95.9}
{"bond": "C-C", "radicals_formed": "[CH2]C=CC(=O)CN(C)C + [C]#N", "bond_dissociation_enthalpy_kcal_per_mol": 101.9}
{"bond": "C-H", "radicals_formed": "CN(C)CC(=O)C=[C]CC#N + [H]", "bond_dissociation_enthalpy_kcal_per_mol": 110.2}
{"bond": "C-H", "radicals_formed": "CN(C)CC(=O)[C]=CCC#N + [H]", "bond_dissociation_enthalpy_kcal_per_mol": 110.7}

CN(C)CC(=O)C=CCC(=O)O:

{"bond": "C-H", "radicals_formed": "CN(C)[CH]C(=O)C=CCC(=O)O + [H]", "bond_dissociation_enthalpy_kcal_per_mol": 73.2}
{"bond": "C-N", "radicals_formed": "C[N]C + [CH2]C(=O)C=CCC(=O)O", "bond_dissociation_enthalpy_kcal_per_mol": 73.2}
{"bond": "C-C", "radicals_formed": "[CH2]C=CC(=O)CN(C)C + O=[C]O", "bond_dissociation_enthalpy_kcal_per_mol": 74.3}
{"bond": "C-C", "radicals_formed": "[CH2]N(C)C + O=[C]C=CCC(=O)O", "bond_dissociation_enthalpy_kcal_per_mol": 75.1}
{"bond": "C-N", "radicals_formed": "[CH3] + C[N]CC(=O)C=CCC(=O)O", "bond_dissociation_enthalpy_kcal_per_mol": 79.5}
{"bond": "C-H", "radicals_formed": "CN(C)CC(=O)C=C[CH]C(=O)O + [H]", "bond_dissociation_enthalpy_kcal_per_mol": 81.2}
{"bond": "C-H", "radicals_formed": "[CH2]N(C)CC(=O)C=CCC(=O)O + [H]", "bond_dissociation_enthalpy_kcal_per_mol": 93.5}
{"bond": "C-C", "radicals_formed": "CN(C)C[C]=O + [CH]=CCC(=O)O", "bond_dissociation_enthalpy_kcal_per_mol": 95.3}
{"bond": "C-C", "radicals_formed": "[CH]=CC(=O)CN(C)C + [CH2]C(=O)O", "bond_dissociation_enthalpy_kcal_per_mol": 97.2}
{"bond": "C-H", "radicals_formed": "CN(C)CC(=O)C=[C]CC(=O)O + [H]", "bond_dissociation_enthalpy_kcal_per_mol": 107.5}
{"bond": "C-H", "radicals_formed": "CN(C)CC(=O)[C]=CCC(=O)O + [H]", "bond_dissociation_enthalpy_kcal_per_mol": 109.9}
{"bond": "C-O", "radicals_formed": "CN(C)CC(=O)C=CC[C]=O + [OH]", "bond_dissociation_enthalpy_kcal_per_mol": 110.1}
{"bond": "O-H", "radicals_formed": "CN(C)CC(=O)C=CCC([O])=O + [H]", "bond_dissociation_enthalpy_kcal_per_mol": 110.3}